Tautomeric equilibria, calculated (gas phase, 298.15 K, ±1.8 kJ/mol)

tautomer A,tautomer B,ΔH (A to B) (kJ/mol),ΔG (A to B) (kJ/mol)
NC(=O)N1CCC(=C(O)O)CC1,NC(=O)N1CCC(C(=O)O)CC1,-107.4,-103.9
N=C(O)N1CCC(C(=O)O)CC1,NC(=O)N1CCC(C(=O)O)CC1,-63.7,-62.6
N=C(O)N1CCC(=C(O)O)CC1,NC(=O)N1CCC(C(=O)O)CC1,-169.1,-166.3
CCC(O)C(=N)O,CCC(O)C(N)=O,-54.4,-56.2
CCC(O)=C(N)O,CCC(O)C(N)=O,-103.7,-103.0
CC=C(O)C(N)O,CCC(O)C(N)=O,-102.1,-102.3
CCC(=O)C(N)O,CCC(O)C(N)=O,-55.0,-54.3
CCNc1cccc(C(=N)O)c1,CCNc1cccc(C(N)=O)c1,-48.3,-49.1